# Isomers (computed, gas phase, 298.15 K)

## C8H11FO (±0.8 kJ/mol)

| isomer | ΔH relative to the lowest isomer listed (kJ/mol) |
| --- | --- |
| OC/C=C/C=C/C=C/CF | 0 |
| OC/C=C/C=C/C=C\CF | 7 |
| OC/C=C/C=C\C=C\CF | 8 |
| OC/C=C/C=C\C=C/CF | 14 |

## C8H14O2 (±0.8 kJ/mol)

| isomer | ΔH relative to the lowest isomer listed (kJ/mol) |
| --- | --- |
| C=CO[C@@H](/C=C\O)C(C)C | 0 |
| C=CO[C@@H](/C=C/O)C(C)C | 9 |

## C8H10N2 (±1.9 kJ/mol)

| isomer | ΔH relative to the lowest isomer listed (kJ/mol) |
| --- | --- |
| N#C[C@H]1CC[C@H](C#N)CC1 | 0 |
| N#C[C@@H]1CCC[C@@H](C#N)C1 | 4 |
| N#C[C@@H]1CCCC[C@H]1C#N | 8 |
| Nc1ccc([C@@H]2CN2)cc1 | 88 |

## C11H15F3O3 (±1.1 kJ/mol)

| isomer | ΔH relative to the lowest isomer listed (kJ/mol) |
| --- | --- |
| O=C(C1CC1)[C@@H]1C[C@H](O)CC[C@H]1OC(F)(F)F | 0 |
| O=C(C1CC1)[C@@H]1C[C@@H](O)CC[C@H]1OC(F)(F)F | 0 |
| O=C(C1CC1)[C@@H]1C[C@H](O)CC[C@@H]1OC(F)(F)F | 2 |
| O=C(C1CC1)[C@@H]1C[C@@H](O)CC[C@@H]1OC(F)(F)F | 4 |

## C4H8N2O2 (±0.8 kJ/mol)

| isomer | ΔH relative to the lowest isomer listed (kJ/mol) |
| --- | --- |
| CC(=O)O/N=C/CN | 0 |
| CC(=O)O/N=C\CN | 3 |

## C10H10F4O (±3 kJ/mol)

| isomer | ΔH relative to the lowest isomer listed (kJ/mol) |
| --- | --- |
| Fc1ccc(CCCOC(F)(F)F)cc1 | 0 |
| O[C@@H](CCF)c1ccc(C(F)(F)F)cc1 | 8 |
| COc1ccc(C[C@@H](F)C(F)(F)F)cc1 | 44 |

## C6H11F2NO (±0.8 kJ/mol)

| isomer | ΔH relative to the lowest isomer listed (kJ/mol) |
| --- | --- |
| CC(C)C/C(=N\O)C(F)F | 0 |
| CC(C)C/C(=N/O)C(F)F | 9 |

## C5H5FN2S2 (±1.9 kJ/mol)

| isomer | ΔH relative to the lowest isomer listed (kJ/mol) |
| --- | --- |
| C=Cc1nsc(SCF)n1 | 0 |
| FNC(=S)Nc1cccs1 | 141 |